**Conformers of CC(=O)Oc1nc2ccc(C(C)C)cc2[nH]1 (computed, gas phase, atoms numbered as in the SMILES, hydrogens last, ±0.4 kJ/mol)**

conformer: shape | ΔE (kJ/mol)
1: C1-C2-O4-C5 180°; C2-O4-C5-N6 -180°; C9-C10-C11-C12 62°; hydrogen bond N16-H···O3 2.02 Å | 0.00
2: C1-C2-O4-C5 180°; C2-O4-C5-N6 -180°; C9-C10-C11-C12 -118°; hydrogen bond N16-H···O3 2.02 Å | 0.58
3: C1-C2-O4-C5 -179°; C2-O4-C5-N6 -179°; C9-C10-C11-C12 -110°; hydrogen bond N16-H···O3 2.02 Å | 0.71